**Calculated reaction energies (isolated molecules, 298.15 K, from a machine-learned potential, ±2 kJ/mol)**

reaction: type, heat of reaction (kJ/mol), ΔG (kJ/mol)
- C=CC(O)C(N)=O + methane (C) = C=CC(C)O + formamide (NC=O): exchange of groups with methane, 38, 28
- CC(C)CC=CC(=O)CCc1ccccc1 + methane (C) = isobutane (CC(C)C) + CC=CC(=O)CCc1ccccc1: exchange of groups with methane, 11, 4
- NCC(O)CC(N)=O = NC=CCC(N)=O + water (O): loss of water, 33, -16
- O=CC(=O)CCO = C=CC(=O)C=O + water (O): loss of water, 41, -6